# Calculated isomers of C4H7ClO2S2 (isolated molecules, 298.15 K, ±0.018 eV)

isomer,enthalpy above the lowest of these (eV)
O=C(O)CCSSCCl,0.000
O=C(O)CSSCCCl,0.010
CC(=O)OCSSCCl,0.402
C[S@](=O)CC(=O)SCCl,1.494
CS(=O)(=O)CC(=S)CCl,1.508